Computed bond strengths of CCC(C)CCC(C)C (isolated molecules, 298.15 K, some bonds left out, from a machine-learned potential, ±0.02 eV):

bond	radicals formed	bond dissociation enthalpy (eV)
C-H	[CH2]C(C)CCC(C)CC + [H] (hydrogen atom)	4.410
C-H	[CH2]CC(C)CCC(C)C + [H] (hydrogen atom)	4.370
C-H	CCC(C)C[CH]C(C)C + [H] (hydrogen atom)	4.275
C-H	CCC(C)[CH]CC(C)C + [H] (hydrogen atom)	4.267
C-H	C[CH]C(C)CCC(C)C + [H] (hydrogen atom)	4.263
C-H	CC[C](C)CCC(C)C + [H] (hydrogen atom)	4.202
C-H	CCC(C)CC[C](C)C + [H] (hydrogen atom)	4.189
C-C	[CH3] (methyl radical) + [CH2]C(C)CCC(C)C	3.861
C-C	[CH2]C(C)CC + [CH2]C(C)C	3.830
C-C	C[CH]CCC(C)CC + [CH3] (methyl radical)	3.815
C-C	CC[CH]CCC(C)C + [CH3] (methyl radical)	3.797
C-C	[CH2]CC(C)CC + C[CH]C (isopropyl radical)	3.772
C-C	C[CH]CC + [CH2]CC(C)C	3.754
C-C	[CH2]C (ethyl radical) + C[CH]CCC(C)C	3.745